Proton affinities (calculated, gas phase, 298.15 K, machine-learned potential, ±0.02 eV):

**O=C1CC([N+](=O)[O-])CCN1Br**

ion formed: atom; proton affinity (eV)
O=[N+]([O-])C1CCN(Br)C(=[OH+])C1: O; 9.034

**O=C1CC([N+](=O)[O-])CCN1C1CC1**

O=[N+]([O-])C1CCN(C2CC2)C(=[OH+])C1: O; 9.487

**O=C1CC([N+](=O)[O-])CCN1F**

O=[N+]([O-])C1CCN(F)C(=[OH+])C1: O; 8.840

**O=C1CC([N+](=O)[O-])CCN1c1ccccc1**

O=[N+]([O-])C1CCN(c2ccccc2)C(=[OH+])C1: O; 9.567

**O=C1CC(c2ccccc2)CCN1**

[OH+]=C1CC(c2ccccc2)CCN1: O; 9.513

**O=C1CC(c2ccccc2)CCN1C1CC1**

[OH+]=C1CC(c2ccccc2)CCN1C1CC1: O; 9.755

**O=C1CC(c2ccccc2)CCN1CO**

OCN1CCC(c2ccccc2)CC1=[OH+]: O; 9.453

**O=C1CC(c2ccccc2)CCN1[N+](=O)[O-]**

O=[N+]([O-])N1CCC(c2ccccc2)CC1=[OH+]: O; 9.067

**O=C1CCCCN1Br**

[OH+]=C1CCCCN1Br: O; 9.297

**O=C1CCCCN1C(F)(F)F**

[OH+]=C1CCCCN1C(F)(F)F: O; 8.953

**O=C1CCCCN1C1CC1**

[OH+]=C1CCCCN1C1CC1: O; 9.721

**O=C1CCCCN1Cl**

[OH+]=C1CCCCN1Cl: O; 9.237